Geometry (computed, gas phase, Å, at the energy minimum)

C[S@](=O)/C=C(/O)CC(C)(C)C, C8H16O2S:

Rotational constants (GHz): 1.498, 0.565, 0.498

27
C[S@](=O)/C=C(/O)CC(C)(C)C
C -3.356 -0.725 -0.374
S -2.023 -0.871 -1.571
O -2.537 -1.768 -2.633
C -0.946 -1.818 -0.555
C 0.327 -1.466 -0.318
O 1.171 -2.269 0.385
C 0.999 -0.208 -0.764
C 1.128 0.906 0.299
C 1.769 2.107 -0.395
C -0.248 1.306 0.824
C 2.015 0.469 1.462
H -3.670 -1.726 -0.086
H -4.172 -0.209 -0.875
H -3.014 -0.155 0.487
H -1.345 -2.774 -0.227
H 0.711 -3.079 0.623
H 0.448 0.194 -1.614
H 1.999 -0.480 -1.108
H 2.748 1.846 -0.799
H 1.146 2.462 -1.217
H 1.903 2.928 0.310
H -0.158 2.153 1.506
H -0.716 0.485 1.367
H -0.909 1.598 0.006
H 2.143 1.297 2.160
H 3.002 0.168 1.108
H 1.584 -0.370 2.003

C[S@](=O)/C=C(\O)CC(C)(C)C, C8H16O2S:

Rotational constants (GHz): 2.121, 0.465, 0.452

27
C[S@](=O)/C=C(\O)CC(C)(C)C
C -3.241 -2.693 -0.718
S -1.902 -2.626 0.478
O -2.469 -1.891 1.661
C -0.850 -1.501 -0.364
C -0.870 -0.173 -0.123
O -1.733 0.422 0.711
C 0.090 0.780 -0.763
C 1.358 1.096 0.060
C 2.128 2.177 -0.696
C 2.234 -0.148 0.185
C 1.000 1.612 1.451
H -2.855 -3.102 -1.649
H -4.010 -3.342 -0.307
H -3.620 -1.684 -0.864
H -0.111 -1.938 -1.018
H -2.196 -0.288 1.219
H 0.398 0.380 -1.731
H -0.454 1.710 -0.942
H 1.536 3.089 -0.782
H 2.387 1.843 -1.702
H 3.054 2.422 -0.174
H 1.717 -0.946 0.716
H 2.523 -0.522 -0.799
H 3.145 0.089 0.735
H 1.908 1.897 1.985
H 0.349 2.484 1.391
H 0.485 0.853 2.038

NNc1nccnc1C(=O)Oc1ccccc1, C11H10N4O2:

Rotational constants (GHz): 1.162, 0.241, 0.210

27
NNc1nccnc1C(=O)Oc1ccccc1
N 4.150 -0.329 -1.703
N 2.834 -0.237 -1.234
C 1.865 0.423 -1.902
N 2.193 0.953 -3.090
C 1.231 1.587 -3.752
C -0.063 1.714 -3.264
N -0.399 1.201 -2.083
C 0.537 0.562 -1.395
C 0.169 -0.004 -0.075
O 0.947 -0.586 0.648
O -1.121 0.208 0.230
C -1.582 -0.289 1.449
C -2.088 0.629 2.353
C -2.631 0.167 3.548
C -2.660 -1.196 3.822
C -2.148 -2.101 2.897
C -1.606 -1.652 1.699
H 4.474 0.608 -1.915
H 4.131 -0.815 -2.592
H 2.638 -0.590 -0.313
H 1.505 2.012 -4.709
H -0.830 2.233 -3.820
H -2.059 1.681 2.114
H -3.031 0.873 4.261
H -3.081 -1.552 4.750
H -2.170 -3.160 3.106
H -1.203 -2.342 0.973

C=C[C@H]1C(=O)N[C@H]1Cc1ccccc1, C12H13NO:

Rotational constants (GHz): 1.605, 0.360, 0.339

27
C=C[C@H]1C(=O)N[C@H]1Cc1ccccc1
C 1.547 -0.860 -3.546
C 1.231 0.295 -2.961
C -0.137 0.652 -2.486
C -1.197 -0.466 -2.453
O -1.694 -1.206 -3.261
N -1.379 -0.304 -1.110
C -0.382 0.754 -0.941
C 0.769 0.388 -0.018
C 0.277 0.165 1.386
C 0.081 1.240 2.253
C -0.430 1.041 3.530
C -0.757 -0.242 3.958
C -0.565 -1.321 3.104
C -0.051 -1.117 1.827
H 2.557 -1.053 -3.875
H 0.800 -1.621 -3.725
H 1.997 1.049 -2.820
H -0.512 1.535 -3.005
H -1.996 -0.757 -0.456
H -0.827 1.702 -0.636
H 1.253 -0.513 -0.397
H 1.504 1.195 -0.037
H 0.338 2.241 1.927
H -0.570 1.885 4.191
H -1.153 -0.398 4.951
H -0.809 -2.322 3.431
H 0.106 -1.961 1.167

CCC(=O)C(=O)Cc1ccncc1, C10H11NO2:

Rotational constants (GHz): 1.395, 0.484, 0.430

24
CCC(=O)C(=O)Cc1ccncc1
C 3.740 0.079 0.182
C 2.586 0.529 -0.693
C 1.371 0.910 0.101
O 1.299 0.861 1.309
C 0.155 1.412 -0.699
O 0.279 1.691 -1.868
C -1.155 1.500 0.050
C -1.740 0.114 0.174
C -2.423 -0.461 -0.894
C -2.925 -1.749 -0.758
N -2.790 -2.487 0.347
C -2.129 -1.927 1.363
C -1.588 -0.648 1.327
H 4.600 -0.182 -0.430
H 4.032 0.867 0.873
H 3.461 -0.789 0.776
H 2.279 -0.248 -1.398
H 2.849 1.384 -1.319
H -0.979 1.919 1.039
H -1.817 2.146 -0.522
H -2.565 0.084 -1.818
H -3.462 -2.212 -1.576
H -2.027 -2.534 2.254
H -1.051 -0.256 2.179

NC(=O)C=C=CCBr, C5H6BrNO:

Rotational constants (GHz): 3.254, 0.532, 0.470

14
NC(=O)C=C=CCBr
N 0.078 -1.758 1.252
C 1.329 -1.236 1.237
O 2.295 -1.800 1.713
C 1.474 0.112 0.603
C 0.459 0.794 0.137
C -0.609 1.394 -0.322
C -1.105 1.176 -1.709
Br -2.703 0.041 -1.664
H -0.681 -1.321 0.762
H -0.034 -2.687 1.612
H 2.486 0.489 0.565
H -1.180 2.049 0.325
H -1.425 2.095 -2.186
H -0.385 0.653 -2.326